**Computed enthalpies of isomers (gas phase, 298.15 K)**

C9H15NO3 (±0.2 kcal/mol)

isomer                            ΔH relative to the lowest isomer listed (kcal/mol)
C=C(CO/C=C/C(C)(C)C)[N+](=O)[O-]  0.0
C=C(CO/C=C\C(C)(C)C)[N+](=O)[O-]  1.7

C6H5NO (±0.4 kcal/mol)

isomer              ΔH relative to the lowest isomer listed (kcal/mol)
N#CCc1ccco1         0.0
C=C/C=C(\C#N)C=O    11.6
C#Cc1ccc(O)[nH]1    22.5
C#CC/C(O)=C/C#N     29.9
N#CCC1=C[C@@H]1C=O  45.7
C#Cc1cc(C)on1       47.5

C5H9FO3 (±0.19 kcal/mol)

isomer                 ΔH relative to the lowest isomer listed (kcal/mol)
CO[C@@H]1OCOC[C@H]1F   0.0
CO[C@@H]1OCOC[C@@H]1F  0.7

C9H12NOPS (±0.2 kcal/mol)

isomer                   ΔH relative to the lowest isomer listed (kcal/mol)
CP(C)/C=N/C(=O)Cc1cccs1  0.0
CP(C)/C=N\C(=O)Cc1cccs1  1.8

C14H21N (±0.2 kcal/mol)

isomer                               ΔH relative to the lowest isomer listed (kcal/mol)
Cc1ccc([C@@H]2CC[C@@H](N(C)C)C2)cc1  0.0
Cc1ccc([C@@H]2CC[C@H](N(C)C)C2)cc1   0.3

C14H19NOSi (±0.7 kcal/mol)

isomer                                 ΔH relative to the lowest isomer listed (kcal/mol)
C[Si](C)(C)[C@@H](CC=O)Cc1ccc(C#N)cc1  0.0
C=C/C=C(\C(=O)c1ccc(N)cc1)[Si](C)(C)C  7.0

C7H11BrN2O2 (±0.2 kcal/mol)

isomer                                    ΔH relative to the lowest isomer listed (kcal/mol)
CC(=O)[C@@H]1C[C@@H](C(N)=O)[C@H](Br)N1   0.0
CC(=O)[C@@H]1C[C@H](C(N)=O)[C@@H](Br)N1   0.9
CC(=O)[C@@H]1C[C@H](C(N)=O)[C@H](Br)N1    1.3
CC(=O)[C@@H]1C[C@@H](C(N)=O)[C@@H](Br)N1  3.0

C11H19NOS (±0.2 kcal/mol)

isomer                                ΔH relative to the lowest isomer listed (kcal/mol)
NC(=O)[C@@H]1CCC[C@H]2SCCC[C@@H]2C1   0.0
NC(=O)[C@@H]1CCC[C@@H]2SCCC[C@@H]2C1  1.7
NC(=O)[C@@H]1CCC[C@H]2SCCC[C@H]2C1    2.8